Bird cut from calcium oxide, Ca20O20, heated, 1.5 ps at each temperature, computed

temperature (K)  bonds left from before heating  pieces  outcome
300              100%                            1       bends but holds
700              96%                             1       bends but holds
1100             92%                             1       bends but holds
1600             87%                             1       bends but holds
2200             73%                             1       rearranges